Reaction thermochemistry, computed (isolated molecules, 298.15 K, from a machine-learned potential, ±0.6 kcal/mol)

reaction                                                                     ΔH (kcal/mol)  Gibbs energy of reaction (kcal/mol)
CN=CC(F)(F)F + hydrogen, [H][H] -> CNCC(F)(F)F                               -26.1          -17.0
CN=CC(F)(F)F + methane, C -> CC=NC + fluoroform, FC(F)F                      1.1            -0.2
CN=CC(F)(F)F + chlorine, ClCl -> FC(F)(F)C=NCCl + hydrogen chloride, Cl      -25.6          -25.0
CN=CC(F)(F)F + methane, C -> C=NC + CC(F)(F)F                                -1.4           -2.1
C#CC1CCCC(C)O1 + hydrogen, [H][H] -> C=CC1CCCC(C)O1                          -42.6          -33.7
C#CC1CCCC(C)O1 + chlorine, ClCl -> C#CC1OC(C)CCC1Cl + hydrogen chloride, Cl  -29.7          -29.3
C#CC1CCCC(C)O1 + chlorine, ClCl -> C#CC1CCCC(CCl)O1 + hydrogen chloride, Cl  -27.7          -27.3
C#CC1CCCC(C)O1 + methane, C -> acetylene, C#C + CC1CCCC(C)O1                 2.9            2.9
ON=CC1CCSC1 + methane, C -> C=NO + CC1CCSC1                                  6.2            4.7
ON=CC1CCSC1 + hydrogen peroxide, OO -> O=S1CCC(C=NO)C1 + water, O            -51.2          -49.6
ON=CC1CCSC1 + chlorine, ClCl -> ON=CC1CCSC1Cl + hydrogen chloride, Cl        -29.0          -28.0
ON=CC1CCSC1 + hydrogen, [H][H] -> ONCC1CCSC1                                 -14.1          -5.4
NCN=CF + hydrogen, [H][H] -> NCNCF                                           -22.6          -13.5
NCN=CF + chlorine, ClCl -> NC(Cl)N=CF + hydrogen chloride, Cl                -32.4          -31.5
NC(=O)C1SCCC1O + water, O -> ammonia, N + O=C(O)C1SCCC1O                     3.7            4.0
NC(=O)C1SCCC1O + hydrogen peroxide, OO -> NC(=O)C1C(O)CCS1=O + water, O      -51.7          -50.4
NC(=O)C1SCCC1O -> NC(=O)C1=CCCS1 + water, O                                  10.5           -1.4
NC(=O)C1SCCC1O -> NC(=O)C1SCCC1=O + hydrogen, [H][H]                         18.4           9.4
C=COCSC + hydrogen, [H][H] -> CCOCSC                                         -28.7          -20.6
C=COCSC + hydrogen bromide, Br -> CSCOC(C)Br                                 -20.9          -10.2
C=COCSC + 1,3-butadiene, C=CC=C -> CSCOC1CC=CCC1                             -39.0          -24.6
C=COCSC + chlorine, ClCl -> C=COC(Cl)SC + hydrogen chloride, Cl              -29.1          -28.7
CCC1CCC(CO)C1 + chlorine, ClCl -> OCC1CCC(CCCl)C1 + hydrogen chloride, Cl    -29.3          -27.9
CCC1CCC(CO)C1 -> C=C1CCC(CC)C1 + water, O                                    6.0            -4.9
CCC1CCC(CO)C1 -> CCC1CCC(C=O)C1 + hydrogen, [H][H]                           16.1           7.7
CCC1CCC(CO)C1 + methane, C -> ethane, CC + CC1CCC(CO)C1                      2.4            1.9
O=CC1C=C1 + hydrogen peroxide, OO -> O=C(O)C1C=C1 + water, O                 -87.6          -86.4
O=CC1C=C1 + hydrogen cyanide, C#N -> N#CC(O)C1C=C1                           -10.6          0.1
O=CC1C=C1 + water, O -> OC(O)C1C=C1                                          -4.1           7.0
O=CC1C=C1 + methylamine, CN -> CN=CC1C=C1 + water, O                         -3.8           -2.5